**Electron affinities of radicals, calculated (isolated molecules, 298.15 K, from a machine-learned potential, ±0.6 kcal/mol)**

radical,anion,electron affinity (kcal/mol)
[NH]c1ccc(-c2cccc(C=CCCl)c2)cc1,[NH-]c1ccc(-c2cccc(C=CCCl)c2)cc1,47.1
[NH]c1ccc(C=Cc2cccc(Br)c2)cc1,[NH-]c1ccc(C=Cc2cccc(Br)c2)cc1,50.9